# Geometry (computed, gas phase, Å, at the energy minimum)

## N#CCNC(=O)NBr, C3H4BrN3O

12
N#CCNC(=O)NBr C3H4BrN3O
C 0.00 -1.11 0.08
H -0.71 0.39 -1.76
N 0.18 -1.89 1.23
H -0.42 0.55 1.19
N -0.46 0.15 0.27
H 0.83 -2.64 1.03
H -1.54 1.60 -0.77
C 0.51 1.94 -1.05
Br 0.67 -1.06 2.83
N 1.39 2.68 -1.16
O 0.17 -1.63 -1.01
C -0.62 1.02 -0.87

Rotational constants (GHz): 2.395, 0.698, 0.584

## N#CCNC(=O)NC(=O)O, C4H5N3O3

15
N#CCNC(=O)NC(=O)O C4H5N3O3
O 1.14 -1.39 1.34
N 0.86 -1.01 -0.90
N -0.72 0.25 0.27
C -0.19 -0.07 -0.93
N -0.66 3.65 0.84
C -1.71 1.29 0.35
H -0.27 -0.12 1.10
O 2.43 -2.40 -0.20
H -2.25 1.33 -0.60
H 2.80 -2.77 0.60
H 1.22 -1.23 -1.81
H -2.42 1.06 1.14
C 1.44 -1.58 0.19
O -0.56 0.38 -2.00
C -1.13 2.61 0.61

Rotational constants (GHz): 2.663, 0.720, 0.632

## N#CCNC(=O)NC1CC1, C6H9N3O

19
N#CCNC(=O)NC1CC1 C6H9N3O
C -0.49 -2.39 1.09
N -0.45 0.34 -1.28
C -1.22 -1.91 2.28
N -1.76 -1.49 3.21
H 0.07 1.76 0.93
H -1.16 -3.00 0.49
H 1.68 0.50 -1.39
N 0.00 -1.32 0.27
H -0.16 2.97 -1.23
C 0.79 0.99 -1.02
H 0.34 -3.02 1.43
H 1.89 1.77 0.76
H -0.92 0.55 -2.14
O -1.78 -1.50 -1.15
H 1.66 2.99 -1.44
C -0.82 -0.87 -0.75
C 0.79 2.49 -1.03
H 0.60 -0.64 0.70
C 0.93 1.76 0.27

Rotational constants (GHz): 2.191, 0.804, 0.662

## N#CCNC(=O)NCC#N, C5H6N4O

16
N#CCNC(=O)NCC#N C5H6N4O
H 0.36 -1.31 1.36
H 1.93 -0.15 -2.63
N 0.58 1.41 3.72
N -0.93 -0.60 -3.87
H 0.95 1.21 -2.08
H 0.86 -1.48 -0.88
C 0.97 0.14 -2.20
N -0.34 -0.63 1.10
C -0.10 -0.25 -3.14
C -0.15 0.82 3.04
C -1.04 0.02 2.18
N 0.82 -0.47 -0.90
H -1.79 0.67 1.75
C -0.06 0.13 -0.02
O -0.54 1.22 -0.21
H -1.53 -0.73 2.79

Rotational constants (GHz): 4.164, 0.578, 0.565

## N#CCNC(=O)NN, C3H6N4O

14
N#CCNC(=O)NN C3H6N4O
N -0.25 -3.32 0.99
H -2.42 -1.12 0.39
N -0.68 -0.07 -0.06
C -0.77 -2.28 0.92
C 0.19 0.81 0.52
H 2.07 0.53 -1.75
O 0.23 1.05 1.72
H 1.76 1.97 0.08
N 1.17 0.98 -1.66
H 1.11 1.74 -2.33
H -1.50 -0.51 1.77
N 0.99 1.50 -0.37
H -0.49 -0.31 -1.02
C -1.42 -0.97 0.78

Rotational constants (GHz): 3.639, 1.219, 1.056

## N#CCNC(=O)NOc1ccccc1, C9H9N3O2

23
N#CCNC(=O)NOc1ccccc1 C9H9N3O2
H -0.80 -1.54 3.31
H -1.71 -0.06 3.64
C -1.05 1.22 1.61
H 2.69 -1.19 -3.25
C 0.48 0.37 -1.23
H 0.57 -1.95 -4.30
H -1.66 0.29 -1.38
C 1.71 -0.04 -1.74
O 0.57 1.18 -0.10
N 1.11 0.26 5.05
C 1.73 -0.87 -2.84
O -1.89 1.83 2.25
C 0.28 -0.05 4.30
C -0.72 -0.04 -1.79
H -1.59 -1.21 -3.36
H -0.68 2.67 0.28
H 0.35 -0.25 1.51
N -0.68 1.66 0.33
N -0.48 0.04 2.00
C 0.55 -1.30 -3.43
H 2.62 0.31 -1.27
C -0.74 -0.46 3.32
C -0.67 -0.88 -2.91

Rotational constants (GHz): 1.441, 0.334, 0.306